Tautomeric equilibria (calculated, isolated molecules, 298.15 K, from a machine-learned potential, ±2 kJ/mol):

{"tautomer_a": "c1ccc(Cc2cnccn2)cc1", "tautomer_b": "C1=CNC(=Cc2ccccc2)C=N1", "delta_h_a_to_b_kj_per_mol": 68.3, "delta_g_a_to_b_kj_per_mol": 68.3}
{"tautomer_a": "C#Cc1cccnc1C", "tautomer_b": "C#CC1=CC=CNC1=C", "delta_h_a_to_b_kj_per_mol": 92.0, "delta_g_a_to_b_kj_per_mol": 93.2}
{"tautomer_a": "C#Cc1cccnc1C(C)=O", "tautomer_b": "C#Cc1cccnc1C(=C)O", "delta_h_a_to_b_kj_per_mol": 28.4, "delta_g_a_to_b_kj_per_mol": 32.1}
{"tautomer_a": "C#Cc1cccnc1O", "tautomer_b": "C#Cc1ccc[nH]c1=O", "delta_h_a_to_b_kj_per_mol": 3.0, "delta_g_a_to_b_kj_per_mol": 2.3}
{"tautomer_a": "C#Cc1cccnc1OC(C)=O", "tautomer_b": "C#Cc1cccnc1OC(=C)O", "delta_h_a_to_b_kj_per_mol": 90.0, "delta_g_a_to_b_kj_per_mol": 94.2}
{"tautomer_a": "C#Cc1ncccc1C(C)=O", "tautomer_b": "C#Cc1ncccc1C(=C)O", "delta_h_a_to_b_kj_per_mol": 45.0, "delta_g_a_to_b_kj_per_mol": 46.2}
{"tautomer_a": "C#Cc1ncccc1C(N)=O", "tautomer_b": "C#Cc1ncccc1C(=N)O", "delta_h_a_to_b_kj_per_mol": 51.2, "delta_g_a_to_b_kj_per_mol": 52.4}
{"tautomer_a": "C#Cc1ncccc1S", "tautomer_b": "C#CC1=NC=CCC1=S", "delta_h_a_to_b_kj_per_mol": 128.7, "delta_g_a_to_b_kj_per_mol": 127.4}
{"tautomer_a": "C=Cc1cccnc1C(C)C", "tautomer_b": "CC=c1cccnc1=C(C)C", "delta_h_a_to_b_kj_per_mol": 81.5, "delta_g_a_to_b_kj_per_mol": 83.3}
{"tautomer_a": "C=Cc1cccnc1C(C)C", "tautomer_b": "C=CC1=CC=CNC1=C(C)C", "delta_h_a_to_b_kj_per_mol": 103.6, "delta_g_a_to_b_kj_per_mol": 101.4}
{"tautomer_a": "C=Cc1cccnc1Cc1ccccc1", "tautomer_b": "CC=c1cccnc1=Cc1ccccc1", "delta_h_a_to_b_kj_per_mol": 81.8, "delta_g_a_to_b_kj_per_mol": 81.9}
{"tautomer_a": "C=Cc1cccnc1Cc1ccccc1", "tautomer_b": "C=CC1=CC=CNC1=Cc1ccccc1", "delta_h_a_to_b_kj_per_mol": 73.1, "delta_g_a_to_b_kj_per_mol": 72.7}
{"tautomer_a": "C=Cc1cccnc1O", "tautomer_b": "CC=C1C=CC=NC1=O", "delta_h_a_to_b_kj_per_mol": 71.6, "delta_g_a_to_b_kj_per_mol": 67.2}
{"tautomer_a": "C=Cc1cccnc1O", "tautomer_b": "C=Cc1ccc[nH]c1=O", "delta_h_a_to_b_kj_per_mol": -4.6, "delta_g_a_to_b_kj_per_mol": -4.5}
{"tautomer_a": "C=Cc1ncccc1C(N)=O", "tautomer_b": "C=Cc1ncccc1C(=N)O", "delta_h_a_to_b_kj_per_mol": 49.7, "delta_g_a_to_b_kj_per_mol": 50.4}